Vibrations, computed (isolated molecules, harmonic):

**O=C(CCO)CCC(=O)c1ccc(Cl)cc1, C12H13ClO3**

Frequencies (harmonic, cm-1): 21, 24, 39, 57, 85, 100, 122, 158, 206, 248, 260, 267, 310, 334, 357, 413, 432, 454, 466, 518, 528, 538, 564, 629, 638, 698, 724, 770, 790, 839, 845, 856, 934, 951, 974, 985, 1000, 1015, 1034, 1048, 1058, 1102, 1116, 1120, 1124, 1182, 1195, 1229, 1236, 1254, 1280, 1315, 1328, 1371, 1393, 1402, 1418, 1429, 1432, 1445, 1451, 1464, 1511, 1529, 1616, 1640, 1737, 1759, 3031, 3036, 3047, 3055, 3078, 3098, 3111, 3115, 3202, 3205, 3218, 3219, 3810
Zero-point energy: 601.7 kJ/mol
Entropy at 298.15 K (vibrations below 60 cm^-1 counted as 60): 531.0 J/(mol K)
Rotational constants (GHz): 1.486, 0.154, 0.151

**C#CC[C@@H](O)C(=O)Cc1ccc(C)cc1, C13H14O2**

Frequencies (harmonic, cm-1): 19, 28, 44, 48, 72, 81, 130, 143, 216, 283, 302, 326, 345, 372, 375, 403, 414, 450, 470, 505, 563, 624, 650, 652, 659, 693, 733, 752, 812, 828, 857, 862, 892, 924, 964, 969, 988, 1012, 1041, 1042, 1066, 1118, 1134, 1159, 1204, 1212, 1223, 1242, 1245, 1292, 1310, 1327, 1338, 1352, 1377, 1419, 1444, 1450, 1469, 1480, 1497, 1502, 1556, 1623, 1665, 1764, 2178, 3017, 3040, 3052, 3060, 3108, 3108, 3112, 3130, 3165, 3165, 3182, 3184, 3463, 3707
Zero-point energy: 620.1 kJ/mol
Entropy at 298.15 K (vibrations below 60 cm^-1 counted as 60): 519.9 J/(mol K)
Rotational constants (GHz): 1.209, 0.321, 0.301

**C=C(C)/C=N\N, C4H8N2**

Frequencies (harmonic, cm-1): 84, 174, 250, 288, 382, 407, 482, 606, 672, 749, 760, 883, 907, 948, 988, 1034, 1072, 1097, 1273, 1329, 1413, 1416, 1452, 1489, 1502, 1642, 1661, 1680, 3035, 3098, 3133, 3150, 3152, 3246, 3444, 3625
Zero-point energy: 314.2 kJ/mol
Entropy at 298.15 K (vibrations below 60 cm^-1 counted as 60): 334.9 J/(mol K)
Rotational constants (GHz): 7.031, 2.526, 1.996

**C#CCC(=O)C(=O)CN(C)C, C8H11NO2**

Frequencies (harmonic, cm-1): 38, 49, 64, 70, 114, 134, 217, 250, 255, 313, 316, 340, 382, 403, 426, 510, 531, 560, 645, 664, 708, 739, 876, 938, 970, 990, 1067, 1076, 1090, 1124, 1171, 1200, 1222, 1299, 1304, 1310, 1325, 1385, 1447, 1454, 1466, 1485, 1493, 1505, 1507, 1518, 1770, 1776, 2181, 2952, 2956, 2992, 3060, 3083, 3084, 3099, 3129, 3129, 3132, 3462
Zero-point energy: 465.1 kJ/mol
Entropy at 298.15 K (vibrations below 60 cm^-1 counted as 60): 464.8 J/(mol K)
Rotational constants (GHz): 1.397, 0.863, 0.740

**Cc1ccccc1NC(=O)C[Si](C)(C)C, C12H19NOSi**

Frequencies (harmonic, cm-1): 16, 27, 31, 66, 114, 139, 147, 159, 164, 181, 187, 197, 211, 216, 228, 255, 288, 295, 361, 426, 444, 512, 525, 550, 567, 587, 652, 677, 681, 700, 706, 723, 729, 733, 769, 797, 812, 824, 857, 874, 878, 886, 888, 961, 981, 1001, 1007, 1061, 1067, 1092, 1137, 1160, 1177, 1214, 1265, 1284, 1289, 1292, 1299, 1324, 1340, 1415, 1455, 1457, 1459, 1460, 1469, 1472, 1477, 1486, 1490, 1500, 1526, 1568, 1639, 1659, 1744, 3015, 3021, 3027, 3030, 3043, 3071, 3101, 3109, 3110, 3112, 3112, 3114, 3122, 3130, 3173, 3189, 3206, 3255, 3653
Zero-point energy: 747.1 kJ/mol
Entropy at 298.15 K (vibrations below 60 cm^-1 counted as 60): 562.1 J/(mol K)
Rotational constants (GHz): 1.086, 0.276, 0.247

**Brc1cnncn1, C3H2BrN3**

Frequencies (harmonic, cm-1): 145, 255, 326, 369, 482, 655, 765, 786, 919, 984, 985, 1060, 1145, 1162, 1269, 1325, 1455, 1540, 1570, 3216, 3218
Zero-point energy: 141.4 kJ/mol
Entropy at 298.15 K (vibrations below 60 cm^-1 counted as 60): 328.2 J/(mol K)
Rotational constants (GHz): 6.402, 1.030, 0.887